## Computed bond lengths and angles of CC(C)(CC=O)N1NC[C@H]2[C@@H](COc3cnsc3)CCC[C@H]21 (isolated molecules, atoms numbered as in the SMILES, hydrogens last)

bond: length (Å)
C1-C2: 1.532
C2-C3: 1.526
C2-C4: 1.534
C4-C5: 1.507
C5=O6: 1.210
C2-N7: 1.480
N7-N8: 1.449
N8-C9: 1.476
C9-C10: 1.526
C10-C11: 1.530
C11-C12: 1.521
C12-O13: 1.424
O13-C14: 1.352
C14:C15: 1.423
C15:N16: 1.315
N16:S17: 1.644
S17:C18: 1.705
C11-C19: 1.525
C19-C20: 1.523
C20-C21: 1.523
C21-C22: 1.527
C22-N7: 1.468
C22-C10: 1.536
C18:C14: 1.372

angle: value (degrees)
C1-C2-C3: 109.6
C1-C2-C4: 110.7
C1-C2-N7: 114.9
C3-C2-C4: 107.0
C3-C2-N7: 107.7
C4-C2-N7: 106.5
C2-C4-C5: 117.3
C4-C5-O6: 123.0
C2-N7-N8: 109.8
C2-N7-C22: 117.2
N8-N7-C22: 106.1
N7-N8-C9: 109.9
N8-C9-C10: 104.6
C9-C10-C11: 116.5